**Effects of one substituent, calculated (gas phase, 298.15 K, machine-learned potential, ±2 kJ/mol)**

Bond dissociation enthalpy:

| substituent | molecule | product | bond dissociation enthalpy (kJ/mol) |
| --- | --- | --- | --- |
| H | COCCC=S | COC[CH]C=S + [H] | 333.1 |
| trifluoromethyl | COCCC(=S)C(F)(F)F | COC[CH]C(=S)C(F)(F)F + [H] | 337.4 |
| silyl | COCCC([SiH3])=S | COC[CH]C([SiH3])=S + [H] | 337.9 |
| nitro | COCCC(=S)[N+](=O)[O-] | COC[CH]C(=S)[N+](=O)[O-] + [H] | 341.1 |
| fluoromethyl | COCCC(=S)CF | COC[CH]C(=S)CF + [H] | 343.3 |
| chloro | COCCC(=S)Cl | COC[CH]C(=S)Cl + [H] | 347.2 |
| ethyl | CCC(=S)CCOC | CCC(=S)[CH]COC + [H] | 350.7 |
| propargyl | C#CCC(=S)CCOC | C#CCC(=S)[CH]COC + [H] | 350.7 |
| phenoxy | COCCC(=S)Oc1ccccc1 | COC[CH]C(=S)Oc1ccccc1 + [H] | 368.3 |
| amino | COCCC(N)=S | COC[CH]C(N)=S + [H] | 379.7 |
| dimethylamino | COCCC(=S)N(C)C | COC[CH]C(=S)N(C)C + [H] | 383.5 |

Deprotonation enthalpy:

| substituent | molecule | product | deprotonation enthalpy (kJ/mol) |
| --- | --- | --- | --- |
| methylsulfonyl | CN(C)C(N)C(=O)NCS(C)(=O)=O | CN(C)[C-](N)C(=O)NCS(C)(=O)=O | 1502.4 |
| fluoro | CN(C)C(N)C(=O)NCF | CN(C)[C-](N)C(=O)NCF | 1540.1 |
| trifluoromethyl | CN(C)C(N)C(=O)NCC(F)(F)F | CN(C)[C-](N)C(=O)NCC(F)(F)F | 1540.1 |
| acetyl | CC(=O)CNC(=O)C(N)N(C)C | CC(=O)CNC(=O)[C-](N)N(C)C | 1544.1 |
| mercapto | CN(C)C(N)C(=O)NCS | CN(C)[C-](N)C(=O)NCS | 1544.1 |
| hydroxy | CN(C)C(N)C(=O)NCO | CN(C)[C-](N)C(=O)NCO | 1544.6 |
| methoxy | COCNC(=O)C(N)N(C)C | COCNC(=O)[C-](N)N(C)C | 1552.5 |
| benzyl | CN(C)C(N)C(=O)NCCc1ccccc1 | CN(C)[C-](N)C(=O)NCCc1ccccc1 | 1556.8 |
| amino | CN(C)C(N)C(=O)NCN | CN(C)[C-](N)C(=O)NCN | 1560.7 |
| methoxycarbonyl | COC(=O)CNC(=O)C(N)N(C)C | COC(=O)CNC(=O)[C-](N)N(C)C | 1565.5 |
| cyclopropyl | CN(C)C(N)C(=O)NCC1CC1 | CN(C)[C-](N)C(=O)NCC1CC1 | 1572.8 |
| methyl | CCNC(=O)C(N)N(C)C | CCNC(=O)[C-](N)N(C)C | 1577.8 |

Proton affinity:

| substituent | molecule | product | proton affinity (kJ/mol) |
| --- | --- | --- | --- |
| cyano | N#Cc1cccnc1C=O | N#Cc1ccc[nH+]c1C=O | 873.3 |
| hydroxy | O=Cc1ncccc1O | O=Cc1[nH+]cccc1O | 887.7 |
| methylsulfonyl | CS(=O)(=O)c1cccnc1C=O | CS(=O)(=O)c1ccc[nH+]c1C=O | 892.9 |
| trifluoromethyl | O=Cc1ncccc1C(F)(F)F | O=Cc1[nH+]cccc1C(F)(F)F | 893.7 |
| formyl | O=Cc1cccnc1C=O | O=Cc1ccc[nH+]c1C=O | 894.6 |
| chloro | O=Cc1ncccc1Cl | O=Cc1[nH+]cccc1Cl | 906.8 |
| bromo | O=Cc1ncccc1Br | O=Cc1[nH+]cccc1Br | 909.4 |
| H | O=Cc1ccccn1 (2-formylpyridine) | O=Cc1cccc[nH+]1 | 910.7 |
| acetyl | CC(=O)c1cccnc1C=O | CC(=O)c1ccc[nH+]c1C=O | 914.1 |
| hydroxymethyl | O=Cc1ncccc1CO | O=Cc1[nH+]cccc1CO | 916.9 |
| aminomethyl | NCc1cccnc1C=O | NCc1ccc[nH+]c1C=O | 934.9 |
| isopropyl | CC(C)c1cccnc1C=O | CC(C)c1ccc[nH+]c1C=O | 935.7 |